## Proton affinities, calculated (isolated molecules, 298.15 K, ±1.8 kJ/mol)

### CC(C)(F)CCN

| ion formed | atom | proton affinity (kJ/mol) |
| --- | --- | --- |
| CC(C)(F)CC[NH3+] | N | 944.4 |

### CC(C)(F)CCO

| ion formed | atom | proton affinity (kJ/mol) |
| --- | --- | --- |
| CC(C)(F)CC[OH2+] | O | 828.3 |

### CC(C)(F)CO

| ion formed | atom | proton affinity (kJ/mol) |
| --- | --- | --- |
| CC(C)(F)C[OH2+] | O | 778.2 |